Calculated geometry (gas phase, Å, at the energy minimum):

20
C5H11NO3
H -1.436 1.613 1.610
H -2.554 -0.594 -1.228
H 1.097 1.744 -0.259
H -1.526 -1.141 -2.564
N 1.860 -1.350 0.899
C -1.505 1.391 0.546
H -1.342 2.309 -0.017
H -0.622 -0.557 0.746
C -1.555 -0.948 -1.496
O 2.094 -1.184 2.088
H 1.069 1.172 1.411
C 0.942 0.868 0.373
H -1.348 -1.876 -0.956
H 1.877 -0.520 -1.005
C 1.999 -0.157 0.009
H 3.002 0.224 0.179
O -0.563 0.019 -1.224
H -2.513 1.035 0.342
C -0.469 0.353 0.151
O 1.494 -2.401 0.396

Structure: CO[C@H](C)CC[N+](=O)[O-]